Isomers, computed (isolated molecules, 298.15 K):

C14H19N3O (±0.03 eV):

isomer                                   enthalpy above the lowest of these (eV)
C=Cc1ccc(OCN2CC[C@@H]3CN[C@@H]32)c(C)n1  2.817
O=C(Nc1cccc2c1NC2)NC1CCCCC1              1.169
O=C(N[C@@H]1CCNC1)N[C@@H]1CCc2ccccc21    0.279
O=C(Nc1ccncn1)[C@@]12CCCC[C@@H]1CCC2     0.000
O[C@@H](c1c[nH]c2cnccc12)[C@H]1CCCCNC1   1.303

C2H2ClNO2 (±0.007 eV):

isomer       enthalpy above the lowest of these (eV)
O=NO/C=C\Cl  0.000
O=NO/C=C/Cl  0.036

C7H8N4O (±0.02 eV):

isomer                   enthalpy above the lowest of these (eV)
Cn1ccc(Oc2nnc[nH]2)c1    0.000
C[C@@H](NO)c1ncncc1C#N   0.549
C(=N\c1cncnn1)/C1COC1    1.651
CN(C)c1onc2cncnc12       0.774
C[C@@H](N)c1cnc2nonc2c1  1.214